## Bond strengths (calculated, gas phase, 298.15 K, from a machine-learned potential, ±0.5 kcal/mol)

### C=Cc1cnc(C#N)nc1

bond: radicals formed; bond dissociation enthalpy (kcal/mol)
- C-C: [CH]=C + N#Cc1nc[c]cn1; 118.4
- C-C: C=Cc1cn[c]nc1 + [C]#N; 125.6
- C-H: [CH]=Cc1cnc(C#N)nc1 + [H]; 111.2
- C-H: C=[C]c1cnc(C#N)nc1 + [H]; 102.2
- C-H: C=Cc1[c]nc(C#N)nc1 + [H]; 106.6

### COC1CC(F)OC1=O

- C-O: [CH3] + [O]C1CC(F)OC1=O; 86.4
- C-O: C[O] + O=C1[CH]CC(F)O1; 79.3
- C-F: COC1C[CH]OC1=O + [F]; 117.8
- C-H: [CH2]OC1CC(F)OC1=O + [H]; 98.2
- C-H: CO[C]1CC(F)OC1=O + [H]; 86.0
- C-H: COC1[CH]C(F)OC1=O + [H]; 102.7
- C-H: COC1C[C](F)OC1=O + [H]; 102.1

### CC(=O)c1cc(F)nc(CN)c1

- C-C: [CH3] + NCc1cc([C]=O)cc(F)n1; 86.7
- C-C: C[C]=O + NCc1c[c]cc(F)n1; 96.3
- C-F: CC(=O)c1c[c]nc(CN)c1 + [F]; 126.3
- C-C: CC(=O)c1c[c]nc(F)c1 + [CH2]N; 94.5
- C-N: [CH2]c1cc(C(C)=O)cc(F)n1 + [NH2]; 74.7
- C-H: [CH2]C(=O)c1cc(F)nc(CN)c1 + [H]; 96.3
- C-H: CC(=O)c1[c]c(F)nc(CN)c1 + [H]; 114.9
- C-H: CC(=O)c1cc(F)nc([CH]N)c1 + [H]; 79.1
- N-H: CC(=O)c1cc(F)nc(C[NH])c1 + [H]; 99.5
- C-H: CC(=O)c1[c]c(CN)nc(F)c1 + [H]; 114.0

### COCC(O)S

- C-O: [CH3] + [O]CC(O)S; 84.3
- C-O: C[O] + [CH2]C(O)S; 85.4
- C-C: [CH2]OC + O[CH]S; 81.3
- C-O: COC[CH]S + [OH]; 90.1
- C-S: COC[CH]O + [SH]; 71.3
- C-H: [CH2]OCC(O)S + [H]; 97.2
- C-H: CO[CH]C(O)S + [H]; 96.3
- C-H: COC[C](O)S + [H]; 92.4
- O-H: COCC([O])S + [H]; 105.4
- S-H: COCC(O)[S] + [H]; 88.2